Calculated positions (bohr), a relaxed molecule. Atoms in the order of the SMILES, hydrogens last

Positions:
C1 1.367 -5.407 -1.083
C2 1.193 -3.251 -0.373
C3 0.984 -0.634 0.440
C4 2.261 1.240 -1.359
O5 1.069 3.622 -0.851
C6 -1.224 3.257 0.221
O7 -2.590 4.952 0.812
C8 -1.701 0.433 0.485
S9 -3.499 -0.364 3.264
H10 1.515 -7.315 -1.686
H11 1.797 -0.419 2.325
H12 1.932 0.726 -3.327
H13 4.272 1.454 -1.019
H14 -2.703 -0.175 -1.215
H15 -4.669 1.881 3.363

Bonds of each atom but hydrogen, with their lengths:
C1: C2 2.277, H10 2.006
C2: C1 2.277, C3 2.748
C3: C2 2.748, C4 2.895, C8 2.890, H11 2.064
C4: C3 2.895, O5 2.712, H12 2.060, H13 2.051
O5: C4 2.712, C6 2.557
C6: O5 2.557, O7 2.256, C8 2.876
O7: C6 2.256
C8: C3 2.890, C6 2.876, S9 3.405, H14 2.065
S9: C8 3.405, H15 2.534

Double bond: C6=O7
Triple bond: C1#C2

SMILES: C#C[C@H]1COC(=O)[C@@H]1S